**Computed electron affinities of radicals (gas phase, 298.15 K, ±1.8 kJ/mol)**

radical: anion, electron affinity (kJ/mol)
[NH]C1CCN(Cl)C1: [NH-]C1CCN(Cl)C1, 120.3